Bond dissociation enthalpies of Cc1ccc(-c2cccc(OP(=O)(O)O)c2)cc1, computed (isolated molecules, 298.15 K, ±0.7 kcal/mol):

| bond | radicals formed | bond dissociation enthalpy (kcal/mol) |
| --- | --- | --- |
| C-C | methyl radical ([CH3]) + O=P(O)(O)Oc1cccc(-c2cc[c]cc2)c1 | 103.5 |
| C-C | Cc1cc[c]cc1 + O=P(O)(O)Oc1c[c]ccc1 | 119.0 |
| C-O | Cc1ccc(-c2c[c]ccc2)cc1 + [O]P(=O)(O)O | 106.9 |
| O-P | Cc1ccc(-c2cccc([O])c2)cc1 + O=[P](O)O | 91.8 |
| O-P | Cc1ccc(-c2cccc(O[P](=O)O)c2)cc1 + hydroxyl radical ([OH]) | 124.8 |
| C-H | [CH2]c1ccc(-c2cccc(OP(=O)(O)O)c2)cc1 + hydrogen atom ([H]) | 88.8 |
| C-H | Cc1[c]cc(-c2cccc(OP(=O)(O)O)c2)cc1 + hydrogen atom ([H]) | 112.5 |
| C-H | Cc1c[c]c(-c2cccc(OP(=O)(O)O)c2)cc1 + hydrogen atom ([H]) | 112.3 |
| C-H | Cc1ccc(-c2[c]ccc(OP(=O)(O)O)c2)cc1 + hydrogen atom ([H]) | 113.2 |
| C-H | Cc1ccc(-c2c[c]cc(OP(=O)(O)O)c2)cc1 + hydrogen atom ([H]) | 112.9 |
| C-H | Cc1ccc(-c2cc[c]c(OP(=O)(O)O)c2)cc1 + hydrogen atom ([H]) | 115.4 |
| O-H | Cc1ccc(-c2cccc(OP([O])(=O)O)c2)cc1 + hydrogen atom ([H]) | 115.3 |
| C-H | Cc1ccc(-c2[c]c(OP(=O)(O)O)ccc2)cc1 + hydrogen atom ([H]) | 114.3 |